Torsional profiles (computed, isolated molecules, the rest relaxed at each angle, atoms numbered as in the SMILES, hydrogens last, ±0.004 eV)

CC(C)(C)c1cc(=O)cco1

C1-C2-C5-C6 angle (degrees)  torsional energy (eV)
0                            0.000
60                           0.101
120                          0.000
180                          0.101
240                          0.000
300                          0.101

O=c1cc(C(F)(F)F)[nH]c(=O)[nH]1

C3-C4-C5-F6 angle (degrees)  torsional energy (eV)
0                            0.000
60                           0.045
120                          0.000
180                          0.045
240                          0.000
300                          0.045

C=C(C1CC1)[S@@](C)=O

C1-C2-C3-C4 angle (degrees)  torsional energy (eV)
0                            0.038
60                           0.010
120                          0.082
180                          0.127
240                          0.070
300                          0.038

O=C[C@@H]1C=CC1

O1-C2-C3-C4 angle (degrees)  torsional energy (eV)
0                            0.045
60                           0.089
120                          0.040
180                          0.080
240                          0.002
300                          0.095

c1csc([C@@H]2CS2)c1

S3-C4-C5-C6 angle (degrees)  torsional energy (eV)
0                            0.027
60                           0.004
120                          0.068
180                          0.042
240                          0.022
300                          0.055